**Electron affinities of radicals, calculated (isolated molecules, 298.15 K, ±0.02 eV)**

| radical | anion | electron affinity (eV) |
| --- | --- | --- |
| [C]#CC1CN1c1ccc(N)cc1 | [C-]#CC1CN1c1ccc(N)cc1 | 3.162 |
| C#CC1CN1c1ccc([NH])cc1 | C#CC1CN1c1ccc([NH-])cc1 | 1.590 |
| [C]#CCC1CN1C(=O)OC | [C-]#CCC1CN1C(=O)OC | 3.157 |
| [C]#CCC1CN1CCO | [C-]#CCC1CN1CCO | 3.357 |
| C#CCC1CN1CC[O] | C#CCC1CN1CC[O-] | 2.005 |
| [C]#CCN1CC1C#C | [C-]#CCN1CC1C#C | 3.365 |
| [C]#CC1CN1CC#C | [C-]#CC1CN1CC#C | 3.278 |